## Deprotonation enthalpies, computed (isolated molecules, 298.15 K, ±2 kJ/mol)

### O=C(CO)CCl

ion formed      atom  deprotonation enthalpy (kJ/mol)
O=C([CH-]Cl)CO  C     1454.1
O=C([CH-]O)CCl  C     1470.2
O=C(C[O-])CCl   O     1506.1

### O=C(CO)COc1ccccc1

ion formed             atom  deprotonation enthalpy (kJ/mol)
O=C([CH-]Oc1ccccc1)CO  C     1463.3
O=C([CH-]O)COc1ccccc1  C     1470.3
O=C(C[O-])COc1ccccc1   O     1504.5

### O=C(CO)C[N+](=O)[O-]

ion formed                atom  deprotonation enthalpy (kJ/mol)
O=C([CH-][N+](=O)[O-])CO  C     1345.7
O=C([CH-]O)C[N+](=O)[O-]  C     1437.6
O=C(C[O-])C[N+](=O)[O-]   O     1468.2

### O=C(CO)Cc1ccc([N+](=O)[O-])cc1

ion formed                          atom  deprotonation enthalpy (kJ/mol)
O=C([CH-]c1ccc([N+](=O)[O-])cc1)CO  C     1361.4
O=C([CH-]O)Cc1ccc([N+](=O)[O-])cc1  C     1452.9
O=C(C[O-])Cc1ccc([N+](=O)[O-])cc1   O     1474.4

### O=C(COC(F)(F)F)C(O)O

ion formed                atom  deprotonation enthalpy (kJ/mol)
O=C([CH-]OC(F)(F)F)C(O)O  C     1418.0
O=C(COC(F)(F)F)C([O-])O   O     1454.0
O=C(COC(F)(F)F)[C-](O)O   C     1474.5

### O=C(COC(F)(F)F)C(O)S

ion formed                atom  deprotonation enthalpy (kJ/mol)
O=C(COC(F)(F)F)C(O)[S-]   S     1380.2
O=C([CH-]OC(F)(F)F)C(O)S  C     1418.2
O=C(COC(F)(F)F)[C-](O)S   C     1426.3

### O=C(C[N+](=O)[O-])C(O)C1CCC1

ion formed                        atom  deprotonation enthalpy (kJ/mol)
O=C([CH-][N+](=O)[O-])C(O)C1CCC1  C     1347.5
O=C(C[N+](=O)[O-])[C-](O)C1CCC1   C     1434.4
O=C(C[N+](=O)[O-])C([O-])C1CCC1   O     1463.8

### O=C(C[SiH3])C(O)S

ion formed             atom  deprotonation enthalpy (kJ/mol)
O=C(C[SiH3])C(O)[S-]   S     1397.2
O=C([CH-][SiH3])C(O)S  C     1423.0
O=C(C[SiH3])[C-](O)S   C     1457.4